Isomers (calculated, isolated molecules, 298.15 K):

**C8H15NO3S (±0.01 eV)**

isomer,ΔH relative to the lowest isomer listed (eV)
C[C@]12COC[C@H]1CC[C@@H]2S(N)(=O)=O,0.000
C[C@]12COC[C@H]1CC[C@H]2S(N)(=O)=O,0.068
C[C@]12COC[C@@H]1CC[C@@H]2S(N)(=O)=O,0.555
C[C@]12COC[C@@H]1CC[C@H]2S(N)(=O)=O,0.564

**C13H17N (±0.03 eV)**

isomer,ΔH relative to the lowest isomer listed (eV)
c1ccc2c(c1)NC[C@H]1CCCC[C@H]21,0.000
c1cc2c(c3c1CCCC3)CCNC2,0.209
c1ccc2c(c1)CC[C@H]1CNCC[C@H]21,0.210
c1cc2c(cn1)CCC[C@H]1CCC[C@H]21,0.229
C(=N\C1CCCCC1)/c1ccccc1,0.540
c1ccc2c(c1)CC(CNC1CC1)C2,1.442

**C9H13F3OS2 (±0.011 eV)**

isomer,ΔH relative to the lowest isomer listed (eV)
FC(F)(F)O[C@H]1CSC[C@H]2SCCC[C@@H]21,0.000
FC(F)(F)O[C@H]1CSC[C@@H]2SCCC[C@@H]12,0.065
FC(F)(F)O[C@H]1CSC[C@@H]2SCCC[C@H]12,0.077
FC(F)(F)O[C@H]1CSC[C@H]2SCCC[C@H]21,0.078

**C10H16BNO4 (±0.011 eV)**

isomer,ΔH relative to the lowest isomer listed (eV)
O=C[C@]1(/C=N/O)C[C@]2(B(O)O)CCCC[C@@H]21,0.000
O=C[C@]1(/C=N/O)C[C@@]2(B(O)O)CCCC[C@H]21,0.115
O=C[C@]1(/C=N/O)C[C@]2(B(O)O)CCCC[C@H]21,0.381
O=C[C@]1(/C=N\O)C[C@]2(B(O)O)CCCC[C@H]21,0.388

**C7H15NOSi (±0.009 eV)**

isomer,ΔH relative to the lowest isomer listed (eV)
CO/C(CC1CC1)=N/C[SiH3],0.000
CO/C(CC1CC1)=N\C[SiH3],0.161

**C9H7NO3 (±0.02 eV)**

isomer,ΔH relative to the lowest isomer listed (eV)
N#Cc1ccc(COC(=O)O)cc1,0.000
N#CCOC(=O)/C=C/c1ccco1,1.690
N#CCC(=O)C(=O)Cc1ccco1,1.826
N#Cc1ccc(CC(=O)OO)cc1,2.690
O=C/C=C/c1ccc([N+](=O)[O-])cc1,3.690
O=[N+]([O-])c1ccc(C=C=CO)cc1,4.739